Geometry (calculated, gas phase, Å, at the energy minimum):

23
C10H12O
C -1.4303 -0.8505 1.3525
C -1.7963 -0.8310 -1.0922
H -1.4820 -0.2021 2.2298
C 1.8993 1.4346 -0.2690
H -1.9259 -2.1437 -2.9369
C -0.0549 -1.5197 1.2937
H 0.1641 -2.0686 2.2065
H -0.6041 1.7256 0.8058
H 0.8292 -0.2495 -1.0151
H -2.6349 0.5320 0.2324
C -1.6863 0.0063 0.1061
C 0.8243 0.4049 -0.1371
H -0.7392 1.6476 -0.9479
C 1.0220 -0.4820 1.0836
C -1.8576 -1.5309 -2.0724
C 2.5528 1.6776 -1.4030
H 2.1284 2.0058 0.6225
C -0.5725 1.0496 -0.0528
H -2.2083 -1.6057 1.4552
O 1.9472 -0.3397 1.8520
H -0.0350 -2.2144 0.4500
H 2.3511 1.1070 -2.3006
H 3.3088 2.4467 -1.4629
SMILES: C#C[C@H]1CCC(=O)[C@H](C=C)C1

23
C10H12O
C 0.1857 -0.1739 1.6725
C 2.2151 0.8881 0.6601
C 0.3837 -0.0132 -0.8010
H -1.9000 -1.8741 -4.1992
O 0.8810 -0.6168 2.5588
C -1.6241 -1.1208 0.2397
H 0.9100 -0.9686 -0.8743
H -1.1464 -2.1014 0.1840
H -2.6978 -1.2803 0.1512
H 0.2249 1.6330 0.5646
C -1.2944 -0.4603 1.5799
C -1.4384 -0.8865 -2.2116
H -1.5807 -1.0885 2.4201
H 2.2041 2.9883 0.4909
H -1.6347 0.7038 -0.8859
H 2.8211 0.0001 0.7924
H 3.8627 2.1988 0.6818
H 0.7313 0.6093 -1.6246
C -1.1230 -0.2639 -0.9268
C 2.7915 2.0864 0.6058
H -1.8330 0.4889 1.6556
C -1.6815 -1.4162 -3.2669
C 0.7428 0.6677 0.5329
SMILES: C#C[C@H]1CCC(=O)[C@@H](C=C)C1

24
C9H13NO
O -2.5409 -0.1472 -0.0820
C 0.9147 -0.6860 0.1789
C -0.2580 -0.4146 -0.7708
C 1.9185 1.5748 0.0420
H 0.4636 2.0352 2.2699
H -1.8855 1.7923 1.3589
H -1.2618 -3.5784 -1.0293
H 0.6167 -1.4532 0.8936
H -0.7118 2.2522 0.1149
C -1.0118 1.4578 0.8042
H 0.1315 -2.0660 -2.0604
C 1.3514 0.5682 0.9452
C -0.7173 -1.6675 -1.5029
C 2.3640 2.4026 -0.7136
H 0.0792 0.3206 -1.5118
H -2.0806 -2.4337 -0.2138
C 0.1632 1.1385 1.7294
C -1.3966 0.2541 -0.0220
H -1.4867 -1.3860 -2.2281
H 2.7723 3.1299 -1.3706
H -0.1435 0.3950 2.4679
N -1.1647 -2.6899 -0.5587
H 2.1313 0.2841 1.6547
H 1.7525 -1.0828 -0.3955
SMILES: C#C[C@H]1CCC(=O)[C@H](CN)C1

23
C9H12O2
C -1.1202 1.5460 -2.6948
C -1.2970 1.1500 -1.5695
O 1.9730 0.0851 2.4542
C -0.5026 -1.6391 -0.6851
H -0.0738 2.0442 0.6609
H 3.0779 0.0353 0.7035
H 1.9532 -0.8761 2.4188
C 0.9921 0.2254 0.2239
O 1.3657 -2.0864 0.7350
H -2.5895 -1.1049 -0.8420
C -0.2697 0.9717 0.6751
H 1.2288 0.5542 -0.7953
H -1.9854 -1.1726 0.8097
H -2.3588 1.1431 0.2161
C 0.6990 -1.2602 0.1421
H 2.3619 1.5837 1.1622
H -0.6495 -2.7146 -0.6195
H -0.4953 0.6931 1.7055
C -1.7362 -0.8671 -0.2086
H -0.2987 -1.3727 -1.7256
C -1.4828 0.6460 -0.2051
H -0.9791 1.9067 -3.6834
C 2.1868 0.5091 1.1217
SMILES: C#C[C@H]1CCC(=O)[C@H](CO)C1

19
C8H9ClO
C 1.1760 -0.3482 0.2273
H 1.8419 -1.1785 0.4540
H -2.2387 0.1817 0.4821
Cl 2.9708 0.4107 -1.6612
C -0.3764 -1.0755 1.9946
H 1.0231 -0.8558 -1.8598
C -1.2115 0.4518 0.2422
C 0.3384 1.1418 -1.5985
C -0.2723 -0.7087 0.5835
C -1.0962 0.8270 -1.2363
H 1.4969 0.5052 0.8276
H -1.4292 -0.0150 -1.8501
H -1.7056 1.6932 -1.4819
H -0.9488 1.3101 0.8639
C -0.4553 -1.3532 3.1648
O 0.6850 2.1906 -2.0789
H -0.5278 -1.6083 4.1928
H -0.5682 -1.5778 -0.0139
C 1.2978 0.0088 -1.2524
SMILES: C#C[C@H]1CCC(=O)[C@@H](Cl)C1

27
C10H15NO
H -2.2112 -1.3500 1.6963
H -0.4556 -1.5457 1.8878
H 0.8610 2.5912 -1.5405
C 1.7308 0.6309 -1.1438
C -1.0519 -0.0338 -0.3162
H -3.0467 1.0017 1.1394
H 2.7261 0.9885 -0.8842
H 0.7492 2.0460 0.1502
C -0.0184 -1.1089 -0.6658
H 1.7458 0.3750 -2.2057
C 3.1696 -2.5657 -0.8614
O -1.4322 1.6308 -1.9998
H 1.4476 -0.3883 0.7224
H 3.8713 -3.3336 -1.0726
H -0.2390 -2.0434 -0.1535
H -2.0533 -0.3647 -0.6306
H -1.3422 -0.4973 2.9857
N -1.0286 0.3203 1.1015
C 0.6938 1.7327 -0.8943
C -1.2742 -0.8331 1.9530
H -1.8312 2.2355 0.7781
H -0.0873 -1.3156 -1.7365
C -2.0280 1.3445 1.3722
C -0.6901 1.1907 -1.1502
C 2.3759 -1.6921 -0.6141
H -1.9849 1.6194 2.4243
C 1.4038 -0.6349 -0.3416
SMILES: C#C[C@H]1CCC(=O)[C@H](N(C)C)C1